Computed enthalpies of isomers (isolated molecules, 298.15 K):

C18H28O3SSi (±1.4 kJ/mol)

| isomer | enthalpy above the lowest of these (kJ/mol) |
| --- | --- |
| CC(C)C[Si@](C)(CO)c1cccc(C[C@@H]2CSC[C@H]2C(=O)O)c1 | 18.9 |
| CC(C)C[Si@](C)(CO)c1cccc(C[C@H]2CSC[C@H]2C(=O)O)c1 | 0.8 |
| CC(C)C[Si@](C)(CO)c1cccc(C[C@H]2CSC[C@@H]2C(=O)O)c1 | 13.9 |
| CC(C)C[Si@](C)(CO)c1cccc(C[C@@H]2CSC[C@@H]2C(=O)O)c1 | 0.0 |

C13H14O (±1 kJ/mol)

| isomer | enthalpy above the lowest of these (kJ/mol) |
| --- | --- |
| CC#CC/C=C/c1ccc(OC)cc1 | 0.0 |
| CC#CC/C=C\c1ccc(OC)cc1 | 7.8 |

C9H7F3O2S (±3 kJ/mol)

| isomer | enthalpy above the lowest of these (kJ/mol) |
| --- | --- |
| O=C(/C=C/c1cccs1)OCC(F)(F)F | 61.3 |
| O=C(/C=C/[C@H](O)c1cccs1)C(F)(F)F | 148.5 |
| FC(F)(F)OCC(=S)Oc1ccccc1 | 102.0 |
| FC(F)(F)OC(=S)COc1ccccc1 | 128.3 |
| O=C(CCC(=O)C(F)(F)F)c1cccs1 | 69.9 |
| O=C(Cc1cccs1)C(=O)CC(F)(F)F | 78.4 |
| O=C(OCS)c1cccc(C(F)(F)F)c1 | 0.0 |
| O=C[C@H](/C=C\OC(F)(F)F)c1cccs1 | 148.9 |